## Reaction energies (calculated, isolated molecules, 298.15 K, ±0.02 to 0.05 eV)

reaction: ΔH (eV); ΔG (eV)
CSCOC(=O)CN(C)C + ClCl = CN(C)CC(=O)OCSCCl + Cl: -1.141; -1.095
C=Cc1cccc(C(=O)Cc2ccccc2)c1 + Cl = O=C(Cc1ccccc1)c1cccc(CCCl)c1: -0.542; -0.083
O=Cc1cnc(F)nn1 + C#N = N#CC(O)c1cnc(F)nn1: -0.445; 0.032
c1cc2c(cn1)NCCCC2 + ClCl = Clc1nccc2c1NCCCC2 + Cl: -1.399; -1.375
CCOC(=O)CNC(C)=O + ClCl = CCOC(=O)C(Cl)NC(C)=O + Cl: -1.097; -1.026
C=CCC#CCBr + O = OCCCC#CCBr: -0.417; 0.064
COCOC1(C)C(F)CNCC1(F)[Si](C)(C)CB(O)OB(O)O + ClCl = COCOC1(C)C(F)C(Cl)NCC1(F)[Si](C)(C)CB(O)OB(O)O + Cl: -1.082; -1.113
O=C(O)CN=C=S + CO = COC(=O)CN=C=S + O: -0.234; -0.188